Calculated geometry (gas phase, Å, at the energy minimum)

29
C11H15NOS
H -1.5093 -0.3891 1.0718
H -0.5459 -0.2412 -2.9750
H -1.5852 -1.6403 -2.6929
C 0.8126 1.0417 -1.0771
H -0.4383 4.3353 -1.0606
H 0.3593 0.7086 4.1504
C 0.8964 -0.4254 -0.7960
O 0.9932 -1.2358 2.6665
H 2.6879 1.4849 -2.0334
H -1.3870 0.4049 3.9319
H 1.7242 -0.8439 -1.3877
H -0.3291 -3.2392 -0.9714
C 1.7470 1.8542 -1.6528
H 1.1366 -0.5985 0.2517
H -0.5142 1.3674 2.7492
C -0.5951 -1.2269 -2.5159
H 0.1513 -1.8740 -2.9980
C -0.5167 -2.3318 -0.4006
N -0.3674 -1.1028 -1.0862
C -1.2091 -1.2195 1.7180
C -0.4276 0.5167 3.4279
C 0.1145 3.4151 -1.1446
H -2.0664 -1.4343 2.3625
H -0.8944 -3.3861 1.3484
C -0.0973 -0.7114 2.6195
H 1.9463 4.0158 -2.1102
C -0.8637 -2.4093 0.8866
S -0.5715 1.9435 -0.5917
C 1.3492 3.2213 -1.6904
SMILES: CC(=O)C/C=C\N(C)Cc1cccs1

26
C7H15NO3
H 2.3675 -0.8243 1.5467
O 0.4328 -0.9240 0.7797
H 2.8537 1.7803 -0.4555
C -0.3330 -1.5747 -1.8725
H -0.0633 2.2434 -0.2275
C 0.3927 0.1619 -0.1385
H -0.6659 0.5489 -1.9329
C -0.6498 -0.2507 -1.1901
C -2.0257 -0.3075 -0.5381
C 1.3288 -0.8316 1.8739
H 1.1456 -1.7140 2.4810
C -1.4753 1.2872 1.0736
H 2.0380 -0.5326 -1.0599
H -1.1156 -1.8187 -2.5909
H -0.2715 -2.3805 -1.1439
N 1.6459 0.3793 -0.8491
O 2.6300 0.9757 0.0165
H 0.6164 1.7482 1.3171
C -0.0696 1.4540 0.5253
H -1.8383 2.2244 1.4894
H -1.4818 0.5281 1.8642
H 0.6061 -1.5312 -2.4229
H -2.0448 -1.1069 0.2111
O -2.3887 0.9249 0.0550
H 1.1487 0.0572 2.4804
H -2.7827 -0.5168 -1.2922
SMILES: CO[C@]1(NO)CCOC[C@@H]1C

23
C9H11F3
C -0.4470 -1.3390 -1.2170
H 2.3012 -0.4157 -0.1449
H -0.2104 -0.5695 -1.9439
C 0.0046 -2.5777 -1.4108
H 1.7392 2.2222 -0.4666
H -1.2373 0.3325 1.6930
C -0.1000 1.3380 0.1722
H 0.8372 -1.5422 1.3794
C 1.9094 0.2295 0.6446
H 2.7526 0.5166 1.2723
H -1.5301 -1.7979 0.5536
C 1.2231 1.4188 0.0381
H -2.2028 -0.4731 -0.3871
C -0.5493 0.0829 0.8834
H 0.8703 -0.1816 2.4959
C -1.2690 -0.9192 -0.0389
H -0.2193 -3.3717 -0.7095
F -1.9475 2.7165 0.5739
F -1.7824 1.8398 -1.3839
F -0.4631 3.4431 -0.8112
C -1.0629 2.3378 -0.3613
H 0.5977 -2.8333 -2.2770
C 0.7858 -0.4567 1.4457
SMILES: C=CC[C@H]1CCC=C1C(F)(F)F